**Conformers of C[Si](C)(C)[C@@H]1C[C@@H]2C[C@@H]3CCC[C@@H]3C[C@H]2O1 (calculated, gas phase, atoms numbered as in the SMILES, hydrogens last, machine-learned potential, ±0.4 kJ/mol)**

conformer	shape	energy above the lowest (kJ/mol)
1	C1-Si2-C5-C6 60°; C6 on C7 equatorial; C10 on C9 equatorial; C12 on C13 axial; O16 on C15 equatorial	0.0
2	C1-Si2-C5-C6 -60°	22.8